Geometry and vibrations of C#C[C@H]1CC[C@@H](Br)O[C@@H]1SC(C)C, C10H15BrOS, computed (gas phase, Å, at the energy minimum):

28
C#C[C@H]1CC[C@@H](Br)O[C@@H]1SC(C)C C10H15BrOS
C -0.82 -0.22 -2.56
H 1.72 4.10 1.11
H 0.79 -0.31 -0.40
C 0.91 2.15 0.72
Br 1.66 -2.65 0.91
H -0.02 3.98 1.39
H -0.51 -2.60 2.10
H -0.32 0.66 -4.59
C -1.12 -0.84 -1.27
H 2.19 2.03 2.44
H 0.60 4.06 -0.27
H 0.18 -2.51 -1.67
H 0.46 1.87 2.80
H -1.51 -2.80 -2.08
O -0.52 -0.89 1.09
C -0.85 -2.35 -1.34
C 1.24 1.60 2.10
H -2.17 -0.67 -1.02
H -2.12 -2.92 0.31
C 0.80 3.67 0.73
C -0.27 -0.22 -0.15
C -1.06 -2.99 0.03
H 1.34 0.52 2.09
C -0.29 -2.25 1.10
H 1.68 1.85 0.00
H -0.78 -4.04 0.02
S -0.66 1.52 0.06
C -0.55 0.23 -3.64

Harmonic vibrations (cm^-1): 27, 44, 51, 64, 125, 145, 170, 217, 229, 246, 257, 276, 302, 337, 357, 396, 426, 450, 469, 501, 512, 545, 645, 662, 664, 714, 816, 867, 905, 910, 939, 949, 964, 974, 1033, 1051, 1067, 1082, 1121, 1135, 1149, 1182, 1195, 1239, 1254, 1274, 1293, 1318, 1326, 1352, 1364, 1381, 1386, 1400, 1407, 1424, 1478, 1492, 1492, 1498, 1505, 1514, 2176, 3026, 3031, 3034, 3036, 3041, 3046, 3060, 3106, 3111, 3113, 3117, 3126, 3137, 3152, 3464
Zero-point energy: 144.9 kcal/mol
Entropy at 298.15 K (vibrations below 60 cm^-1 counted as 60): 512.6 J/(mol K)
Rotational constants (GHz): 0.639, 0.392, 0.286